# Reaction thermochemistry (calculated, gas phase, 298.15 K, from a machine-learned potential, ±0.6 kcal/mol)

reaction: type | ΔH (kcal/mol)
CCCC(C)CC#N + C (methane) -> CCC#N + CCCCC (pentane): exchange of groups with methane | 5.0
CCCC(C)CC#N + ClCl (chlorine) -> CCCC(CCl)CC#N + Cl (hydrogen chloride): chlorination of a saturated carbon | -27.6
CC=[O+][O-] + C (methane) -> C=[O+][O-] + CC (ethane): exchange of groups with methane | 13.4
CC=[O+][O-] + ClCl (chlorine) -> [O-][O+]=CCCl + Cl (hydrogen chloride): chlorination of a saturated carbon | -23.7
ClCC1C=CCC1 + BrBr (bromine) -> ClCC1CCC(Br)C1Br: addition of bromine to the C=C bond | -29.1
ClCC1C=CCC1 + Cl (hydrogen chloride) -> ClCC1CCC(Cl)C1: addition of hydrogen chloride to the C=C bond | -15.1
COC1COC1=O + ClCl (chlorine) -> COC1(Cl)COC1=O + Cl (hydrogen chloride): chlorination of a saturated carbon | -31.0
COC1COC1=O + ClCl (chlorine) -> COC1C(=O)OC1Cl + Cl (hydrogen chloride): chlorination of a saturated carbon | -29.2
CC(C#N)CC1CO1 + C (methane) -> C#N (hydrogen cyanide) + CC(C)CC1CO1: exchange of groups with methane | 9.9
CC(C#N)CC1CO1 + O (water) -> CC(CC1CO1)C(N)=O: addition of water to the C≡N bond | -17.9
FC1CNCNC1 + ClCl (chlorine) -> FC1CNCNC1Cl + Cl (hydrogen chloride): chlorination of a saturated carbon | -30.8
FC1CNCNC1 + ClCl (chlorine) -> FC1(Cl)CNCNC1 + Cl (hydrogen chloride): chlorination of a saturated carbon | -33.5
CCC([SiH3])Br + ClCl (chlorine) -> [SiH3]C(Br)CCCl + Cl (hydrogen chloride): chlorination of a saturated carbon | -28.9
CCC([SiH3])Br + Cl (hydrogen chloride) -> CCC([SiH3])Cl + Br (hydrogen bromide): exchange of bromine for chlorine | 2.9
Cc1cc(Br)no1 + ClCl (chlorine) -> ClCc1cc(Br)no1 + Cl (hydrogen chloride): chlorination of a saturated carbon | -22.8
Cc1cc(Br)no1 + O[N+](=O)[O-] (nitric acid) -> Cc1onc(Br)c1[N+](=O)[O-] + O (water): nitration of the aromatic ring with nitric acid | -22.2
C=CCC1CC1CF + Cl (hydrogen chloride) -> FCC1CC1CCCCl: addition of hydrogen chloride to the C=C bond | -14.8
C=CCC1CC1CF + C (methane) -> C=CCC1CC1C + CF (fluoromethane): exchange of groups with methane | 6.4
CCCC(C)(C)C1CC1 + C (methane) -> CC1CC1 (methylcyclopropane) + CCCC(C)C: exchange of groups with methane | 3.9
CCCC(C)(C)C1CC1 + C (methane) -> CC (ethane) + CCCC(C)C1CC1: exchange of groups with methane | 3.4
CCCCCCOC + ClCl (chlorine) -> CCCC(Cl)CCOC + Cl (hydrogen chloride): chlorination of a saturated carbon | -32.1
CCCCCCOC + C (methane) -> CCCCC (pentane) + CCOC: exchange of groups with methane | 2.0
O=CCC(O)C(=O)O + C#N (hydrogen cyanide) -> N#CC(O)CC(O)C(=O)O: addition of hydrogen cyanide to the carbonyl group | -13.2
O=CCC(O)C(=O)O + NO (hydroxylamine) -> O=C(O)C(O)CC=NO + O (water): oxime formation | -13.0